## Effects of one substituent (computed, isolated molecules, 298.15 K, ±0.6 kcal/mol)

### Addition of methanol to the carbonyl group with CO

substituent: molecule, product, reaction enthalpy (kcal/mol)
cyano: N#Cc1cccc(C(=O)CO)c1, COC(O)(CO)c1cccc(C#N)c1, -10.7
nitro: O=C(CO)c1cccc([N+](=O)[O-])c1, COC(O)(CO)c1cccc([N+](=O)[O-])c1, -10.4
trifluoromethyl: O=C(CO)c1cccc(C(F)(F)F)c1, COC(O)(CO)c1cccc(C(F)(F)F)c1, -10.3
chloro: O=C(CO)c1cccc(Cl)c1, COC(O)(CO)c1cccc(Cl)c1, -10.0
bromo: O=C(CO)c1cccc(Br)c1, COC(O)(CO)c1cccc(Br)c1, -10.0
fluoro: O=C(CO)c1cccc(F)c1, COC(O)(CO)c1cccc(F)c1, -9.8
acetoxy: CC(=O)Oc1cccc(C(=O)CO)c1, COC(O)(CO)c1cccc(OC(C)=O)c1, -9.7
carbamoyl: NC(=O)c1cccc(C(=O)CO)c1, COC(O)(CO)c1cccc(C(N)=O)c1, -9.7
ethynyl: C#Cc1cccc(C(=O)CO)c1, C#Cc1cccc(C(O)(CO)OC)c1, -9.7
carboxy: O=C(O)c1cccc(C(=O)CO)c1, COC(O)(CO)c1cccc(C(=O)O)c1, -9.5
mercapto: O=C(CO)c1cccc(S)c1, COC(O)(CO)c1cccc(S)c1, -9.4
vinyl: C=Cc1cccc(C(=O)CO)c1, C=Cc1cccc(C(O)(CO)OC)c1, -9.3
H: O=C(CO)c1ccccc1, COC(O)(CO)c1ccccc1, -9.2
hydroxy: O=C(CO)c1cccc(O)c1, COC(O)(CO)c1cccc(O)c1, -9.2
isopropyl: CC(C)c1cccc(C(=O)CO)c1, COC(O)(CO)c1cccc(C(C)C)c1, -9.0
hydroxymethyl: O=C(CO)c1cccc(CO)c1, COC(O)(CO)c1cccc(CO)c1, -9.0
methylthio: CSc1cccc(C(=O)CO)c1, COC(O)(CO)c1cccc(SC)c1, -9.0
tert-butyl: CC(C)(C)c1cccc(C(=O)CO)c1, COC(O)(CO)c1cccc(C(C)(C)C)c1, -8.9
acetamido: CC(=O)Nc1cccc(C(=O)CO)c1, COC(O)(CO)c1cccc(NC(C)=O)c1, -8.7
aminomethyl: NCc1cccc(C(=O)CO)c1, COC(O)(CO)c1cccc(CN)c1, -8.7
amino: Nc1cccc(C(=O)CO)c1, COC(O)(CO)c1cccc(N)c1, -8.6
dimethylamino: CN(C)c1cccc(C(=O)CO)c1, COC(O)(CO)c1cccc(N(C)C)c1, -8.3
cyclopropyl: O=C(CO)c1cccc(C2CC2)c1, COC(O)(CO)c1cccc(C2CC2)c1, -7.9
methylsulfonyl: CS(=O)(=O)c1cccc(C(=O)CO)c1, COC(O)(CO)c1cccc(S(C)(=O)=O)c1, -7.2
methoxycarbonyl: COC(=O)c1cccc(C(=O)CO)c1, COC(=O)c1cccc(C(O)(CO)OC)c1, -6.3
phenyl: O=C(CO)c1cccc(-c2ccccc2)c1, COC(O)(CO)c1cccc(-c2ccccc2)c1, -6.1
benzyl: O=C(CO)c1cccc(Cc2ccccc2)c1, COC(O)(CO)c1cccc(Cc2ccccc2)c1, -5.8
methyl: Cc1cccc(C(=O)CO)c1, COC(O)(CO)c1cccc(C)c1, -5.7
ethyl: CCc1cccc(C(=O)CO)c1, CCc1cccc(C(O)(CO)OC)c1, -5.6
methoxy: COc1cccc(C(=O)CO)c1, COc1cccc(C(O)(CO)OC)c1, -4.9

### Bond dissociation enthalpy

substituent: molecule, product, bond dissociation enthalpy (kcal/mol)
tert-butyl: CC(=O)OCC(N)CC(C)(C)C, CC(=O)OC[CH]CC(C)(C)C + [NH2], 84.1
bromo: CC(=O)OCC(N)CBr, CC(=O)OC[CH]CBr + [NH2], 85.0
methylsulfonyl: CC(=O)OCC(N)CS(C)(=O)=O, CC(=O)OC[CH]CS(C)(=O)=O + [NH2], 85.6
benzyl: CC(=O)OCC(N)CCc1ccccc1, CC(=O)OC[CH]CCc1ccccc1 + [NH2], 85.7
methylthio: CSCC(N)COC(C)=O, CSC[CH]COC(C)=O + [NH2], 85.8
carbamoyl: CC(=O)OCC(N)CC(N)=O, CC(=O)OC[CH]CC(N)=O + [NH2], 86.2
isopropyl: CC(=O)OCC(N)CC(C)C, CC(=O)OC[CH]CC(C)C + [NH2], 86.4
ethyl: CCCC(N)COC(C)=O, CCC[CH]COC(C)=O + [NH2], 86.6
phenyl: CC(=O)OCC(N)Cc1ccccc1, CC(=O)OC[CH]Cc1ccccc1 + [NH2], 86.6
formyl: CC(=O)OCC(N)CC=O, CC(=O)OC[CH]CC=O + [NH2], 86.8
mercapto: CC(=O)OCC(N)CS, CC(=O)OC[CH]CS + [NH2], 86.9
chloro: CC(=O)OCC(N)CCl, CC(=O)OC[CH]CCl + [NH2], 87.0
nitro: CC(=O)OCC(N)C[N+](=O)[O-], CC(=O)OC[CH]C[N+](=O)[O-] + [NH2], 87.0
H: CC(=O)OCC(C)N, C[CH]COC(C)=O + [NH2], 87.2
hydroxy: CC(=O)OCC(N)CO, CC(=O)OC[CH]CO + [NH2], 87.3
hydroxymethyl: CC(=O)OCC(N)CCO, CC(=O)OC[CH]CCO + [NH2], 87.3
methyl: CCC(N)COC(C)=O, CC[CH]COC(C)=O + [NH2], 87.3
cyclopropyl: CC(=O)OCC(N)CC1CC1, CC(=O)OC[CH]CC1CC1 + [NH2], 87.4
acetamido: CC(=O)NCC(N)COC(C)=O, CC(=O)NC[CH]COC(C)=O + [NH2], 87.5
dimethylamino: CC(=O)OCC(N)CN(C)C, CC(=O)OC[CH]CN(C)C + [NH2], 87.5
trifluoromethyl: CC(=O)OCC(N)CC(F)(F)F, CC(=O)OC[CH]CC(F)(F)F + [NH2], 87.5
acetoxy: CC(=O)OCC(N)COC(C)=O, CC(=O)OC[CH]COC(C)=O + [NH2], 87.6
acetyl: CC(=O)CC(N)COC(C)=O, CC(=O)C[CH]COC(C)=O + [NH2], 87.7
aminomethyl: CC(=O)OCC(N)CCN, CC(=O)OC[CH]CCN + [NH2], 87.9
vinyl: C=CCC(N)COC(C)=O, C=CC[CH]COC(C)=O + [NH2], 88.0
methoxycarbonyl: COC(=O)CC(N)COC(C)=O, COC(=O)C[CH]COC(C)=O + [NH2], 88.1
ethynyl: C#CCC(N)COC(C)=O, C#CC[CH]COC(C)=O + [NH2], 88.3
carboxy: CC(=O)OCC(N)CC(=O)O, CC(=O)OC[CH]CC(=O)O + [NH2], 88.4
methoxy: COCC(N)COC(C)=O, COC[CH]COC(C)=O + [NH2], 88.5
cyano: CC(=O)OCC(N)CC#N, CC(=O)OC[CH]CC#N + [NH2], 88.7
fluoro: CC(=O)OCC(N)CF, CC(=O)OC[CH]CF + [NH2], 88.8
amino: CC(=O)OCC(N)CN, CC(=O)OC[CH]CN + [NH2], 88.9